Proton affinities (calculated, isolated molecules, 298.15 K, ±2 kJ/mol)

**C1CC2NCOCC2CN1**

ion formed	atom	proton affinity (kJ/mol)
C1CC2NCOCC2C[NH2+]1	N	962
C1CC2[NH2+]COCC2CN1	N	936

**C1CC2NCSC2S1**

ion formed	atom	proton affinity (kJ/mol)
C1CC2[NH2+]CSC2S1	N	905
C1CC2NC[SH+]C2S1	S	853
C1NC2CC[SH+]C2S1	S	840